Proton affinities (computed, isolated molecules, 298.15 K, ±1.9 kJ/mol)

C1CC2CCSC2CO1:

ion formed: atom; proton affinity (kJ/mol)
- C1CC2CC[SH+]C2CO1: S; 857
- C1CC2CCSC2C[OH+]1: O; 846

CC(O)=CCC#N:

- CC(O)=CCC#[NH+]: N; 800
- CC([OH2+])=CCC#N: O; 763

CSc1cscc1Br:

- C[SH+]c1cscc1Br: S; 836